# Calculated geometry of c1ccc2c3c(ccc2c1)CCNCC3, C14H15N (isolated molecules, Å, at the energy minimum)

30
c1ccc2c3c(ccc2c1)CCNCC3 C14H15N
C -0.669 -0.891 3.374
H 2.716 0.718 -3.128
C -0.975 0.322 -1.494
H 1.765 -1.761 2.680
H 2.314 1.372 -1.535
C -2.660 0.159 2.540
H -0.029 2.239 -1.232
C -1.927 -0.405 3.605
H -2.718 0.663 0.492
C 1.211 -1.337 1.852
C -0.827 -0.283 0.996
H -3.652 0.550 2.719
N 0.747 1.295 -2.985
H 2.759 -1.658 0.431
C 1.760 -1.279 0.601
C -0.238 -0.248 -0.308
C 1.045 -0.734 -0.491
C -0.343 1.594 -2.065
C 1.943 0.746 -2.361
H -2.359 -0.451 4.594
H -1.006 -0.419 -2.297
H -1.099 2.134 -2.636
C 1.722 -0.673 -1.836
H -2.007 0.537 -1.234
H 0.996 2.140 -3.481
H 2.693 -1.162 -1.751
C -0.092 -0.840 2.080
C -2.127 0.219 1.278
H -0.090 -1.324 4.179
H 1.148 -1.223 -2.586

Rotational constants (GHz): 1.291, 0.442, 0.344